Deprotonation enthalpy by substituent, calculated (gas phase, 298.15 K, ±0.5 kcal/mol):

| substituent | molecule | product | deprotonation enthalpy (kcal/mol) |
| --- | --- | --- | --- |
| H | C=CC(O)C(=O)OC | C=C[C-](O)C(=O)OC | 354.4 |
| acetyl | C=CC(O)C(=O)OCC(C)=O | C=C[C-](O)C(=O)OCC(C)=O | 345.2 |
| phenyl | C=CC(O)C(=O)OCc1ccccc1 | C=C[C-](O)C(=O)OCc1ccccc1 | 351.2 |
| formyl | C=CC(O)C(=O)OCC=O | C=C[C-](O)C(=O)OCC=O | 348.6 |
| carboxy | C=CC(O)C(=O)OCC(=O)O | C=C[C-](O)C(=O)OCC(=O)O | 336.5 |
| hydroxy | C=CC(O)C(=O)OCO | C=C[C-](O)C(=O)OCO | 345.8 |
| mercapto | C=CC(O)C(=O)OCS | C=C[C-](O)C(=O)OCS | 347.2 |
| carbamoyl | C=CC(O)C(=O)OCC(N)=O | C=C[C-](O)C(=O)OCC(N)=O | 340.9 |
| acetamido | C=CC(O)C(=O)OCNC(C)=O | C=C[C-](O)C(=O)OCNC(C)=O | 345.4 |
| aminomethyl | C=CC(O)C(=O)OCCN | C=C[C-](O)C(=O)OCCN | 352.7 |
| benzyl | C=CC(O)C(=O)OCCc1ccccc1 | C=C[C-](O)C(=O)OCCc1ccccc1 | 353.1 |
| cyano | C=CC(O)C(=O)OCC#N | C=C[C-](O)C(=O)OCC#N | 342.5 |
| ethynyl | C#CCOC(=O)C(O)C=C | C#CCOC(=O)[C-](O)C=C | 350.6 |
| methylsulfonyl | C=CC(O)C(=O)OCS(C)(=O)=O | C=C[C-](O)C(=O)OCS(C)(=O)=O | 337.4 |
| nitro | C=CC(O)C(=O)OC[N+](=O)[O-] | C=C[C-](O)C(=O)OC[N+](=O)[O-] | 339.8 |
| ethyl | C=CC(O)C(=O)OCCC | C=C[C-](O)C(=O)OCCC | 356.2 |
| trifluoromethyl | C=CC(O)C(=O)OCC(F)(F)F | C=C[C-](O)C(=O)OCC(F)(F)F | 344.9 |
| bromo | C=CC(O)C(=O)OCBr | C=C[C-](O)C(=O)OCBr | 343.9 |
| hydroxymethyl | C=CC(O)C(=O)OCCO | C=C[C-](O)C(=O)OCCO | 343.8 |
| amino | C=CC(O)C(=O)OCN | C=C[C-](O)C(=O)OCN | 354.6 |
| isopropyl | C=CC(O)C(=O)OCC(C)C | C=C[C-](O)C(=O)OCC(C)C | 353.0 |
| methyl | C=CC(O)C(=O)OCC | C=C[C-](O)C(=O)OCC | 354.2 |
| methoxycarbonyl | C=CC(O)C(=O)OCC(=O)OC | C=C[C-](O)C(=O)OCC(=O)OC | 349.2 |
| acetoxy | C=CC(O)C(=O)OCOC(C)=O | C=C[C-](O)C(=O)OCOC(C)=O | 345.6 |
| dimethylamino | C=CC(O)C(=O)OCN(C)C | C=C[C-](O)C(=O)OCN(C)C | 353.5 |
| chloro | C=CC(O)C(=O)OCCl | C=C[C-](O)C(=O)OCCl | 342.8 |
| fluoro | C=CC(O)C(=O)OCF | C=C[C-](O)C(=O)OCF | 345.6 |
| cyclopropyl | C=CC(O)C(=O)OCC1CC1 | C=C[C-](O)C(=O)OCC1CC1 | 353.3 |
| methoxy | C=CC(O)C(=O)OCOC | C=C[C-](O)C(=O)OCOC | 348.8 |
| vinyl | C=CCOC(=O)C(O)C=C | C=CCOC(=O)[C-](O)C=C | 352.4 |
| methylthio | C=CC(O)C(=O)OCSC | C=C[C-](O)C(=O)OCSC | 347.7 |
| tert-butyl | C=CC(O)C(=O)OCC(C)(C)C | C=C[C-](O)C(=O)OCC(C)(C)C | 352.6 |